## Conformers of O[C@H](c1cnccn1)[C@]12CCSC[C@H]1CCCCNC2 (calculated, isolated molecules, atoms numbered as in the SMILES, hydrogens last, ±0.4 kJ/mol)

conformer	shape	energy above the lowest (kJ/mol)
1	H21-O1-C2-C3 16°; O1-C2-C3-C4 155°; O1-C2-C9-C10 -48°; C2 on C9 axial; C20 on C9 equatorial; C15 on C14 axial; hydrogen bond O1-H···N8 1.98 Å	0.0
2	H21-O1-C2-C3 -62°; O1-C2-C3-C4 -23°; O1-C2-C9-C10 -50°; C2 on C9 axial; C20 on C9 equatorial; C15 on C14 axial	8.8
3	H21-O1-C2-C3 20°; O1-C2-C3-C4 155°; O1-C2-C9-C10 -50°; C2 on C9 axial; C20 on C9 equatorial; C15 on C14 axial; hydrogen bond O1-H···N8 2.00 Å	9.3
4	H21-O1-C2-C3 -66°; O1-C2-C3-C4 -36°; O1-C2-C9-C10 61°; C2 on C9 axial; C20 on C9 equatorial; C15 on C14 axial	14.6
5	H21-O1-C2-C3 -66°; O1-C2-C3-C4 -33°; O1-C2-C9-C10 -56°; C2 on C9 axial; C20 on C9 equatorial; C15 on C14 axial	19.2